Tautomeric equilibria, computed (gas phase, 298.15 K, from a machine-learned potential, ±2 kJ/mol)

tautomer A: tautomer B, ΔH (A to B) (kJ/mol), ΔG (A to B) (kJ/mol)
Cc1c[nH]c2c1C=CC(=S)C2: Cc1c[nH]c2cc(S)ccc12, -80.0, -81.7
CC1=CN=C2C=C(S)CC=C12: Cc1c[nH]c2cc(S)ccc12, -124.5, -125.7
CC1=CNC2=CC(=S)C=CC12: Cc1c[nH]c2cc(S)ccc12, -148.0, -152.1
Cc1c[nH]c2c1=CCC(=S)C=2: Cc1c[nH]c2cc(S)ccc12, -111.1, -112.3
C=C(O)c1ccc(OP(=O)(OC)OC)o1: COP(=O)(OC)Oc1ccc(C(C)=O)o1, -52.8, -55.6